Reaction enthalpies from bond strengths (calculated, isolated molecules, 298.15 K, bond dissociation enthalpies in kcal/mol, ±0.6 kcal/mol)

COC(=O)c1cccc(CO)c1 + Cl → OCCl + COC(=O)c1ccccc1; broken C-C in COC(=O)c1cccc(CO)c1 99.4, Cl-H in Cl 103.0; formed C-Cl in OCCl 83.2, C-H in COC(=O)c1ccccc1 112.9; ΔH 202.4 - 196.1 = 6.3 kcal/mol

COC(=O)c1cccc(N)c1 + Br → COC(=O)c1cccc(Br)c1 + N; broken C-N in COC(=O)c1cccc(N)c1 104.6, Br-H in Br 87.2; formed C-Br in COC(=O)c1cccc(Br)c1 81.9, N-H in N 107.2; ΔH 191.8 - 189.1 = 2.7 kcal/mol

COc1cccc(C(C)=O)c1 + N → CN + COc1cccc(C=O)c1; broken C-C in COc1cccc(C(C)=O)c1 85.1, N-H in N 107.2; formed C-N in CN 84.2, C-H in COc1cccc(C=O)c1 91.2; ΔH 192.3 - 175.4 = 16.9 kcal/mol

COc1cccc(C(F)(F)F)c1 + CCl → C + FC(F)(F)c1cccc(OCCl)c1; broken H-C in COc1cccc(C(F)(F)F)c1 98.2, C-Cl in CCl 83.6; formed H-C in C 104.7, C-Cl in FC(F)(F)c1cccc(OCCl)c1 82.5; ΔH 181.8 - 187.2 = -5.4 kcal/mol